## Calculated reaction energies (isolated molecules, 298.15 K, from a machine-learned potential, ±3 kJ/mol)

reaction,heat of reaction (kJ/mol)
CCC1COCO1 + ClCl -> ClCCC1COCO1 + Cl,-120
CCC1COCO1 + ClCl -> CCC1OCOC1Cl + Cl,-140
CCC1COCO1 + C -> CC + CC1COCO1,11
Clc1ccc(Cc2ccccc2)s1 + ClCl -> Clc1ccc(Cc2ccc(Cl)s2)cc1 + Cl,-123
Clc1ccc(Cc2ccccc2)s1 + C -> Cc1ccc(Cl)s1 + Cc1ccccc1,11
Clc1ccc(Cc2ccccc2)s1 + ClCl -> Clc1ccc(C(Cl)c2ccccc2)s1 + Cl,-116
Clc1ccc(Cc2ccccc2)s1 + O[N+](=O)[O-] -> O=[N+]([O-])c1cc(Cl)sc1Cc1ccccc1 + O,-121
Clc1ccc(Cc2ccccc2)s1 + O[N+](=O)[O-] -> O=[N+]([O-])c1cccc(Cc2ccc(Cl)s2)c1 + O,-127
Clc1ccc(Cc2ccccc2)s1 + ClCl -> Clc1ccc(Cc2ccccc2Cl)s1 + Cl,-124
CC(C)OC(=O)Cc1ccccc1 + ClCl -> CC(C)OC(=O)Cc1ccc(Cl)cc1 + Cl,-123
CC(C)OC(=O)Cc1ccccc1 + ClCl -> CC(C)OC(=O)C(Cl)c1ccccc1 + Cl,-107
CC(C)OC(=O)Cc1ccccc1 + C -> CC(C)OC=O + CCc1ccccc1,37
CC(C)OC(=O)Cc1ccccc1 + ClCl -> CC(CCl)OC(=O)Cc1ccccc1 + Cl,-114
CC(C)OC(=O)Cc1ccccc1 + O[N+](=O)[O-] -> CC(C)OC(=O)Cc1ccc([N+](=O)[O-])cc1 + O,-128
CC(C)OC(=O)Cc1ccccc1 + C -> CC(=O)OC(C)C + Cc1ccccc1,8
CC(C)OC(=O)Cc1ccccc1 + ClCl -> CC(C)OC(=O)Cc1cccc(Cl)c1 + Cl,-123
CC(C)OC(=O)Cc1ccccc1 + O -> CC(C)O + O=C(O)Cc1ccccc1,22
O=c1ccoc(C(F)(F)F)c1 + C -> Cc1cc(=O)cco1 + FC(F)F,-12
O=c1ccoc(C(F)(F)F)c1 + ClCl -> O=c1cc(Cl)oc(C(F)(F)F)c1 + Cl,-111
O=c1ccoc(C(F)(F)F)c1 + ClCl -> O=c1ccoc(C(F)(F)F)c1Cl + Cl,-91
O=c1ccoc(C(F)(F)F)c1 + O[N+](=O)[O-] -> O=c1cc(C(F)(F)F)occ1[N+](=O)[O-] + O,-81
O=c1ccoc(C(F)(F)F)c1 + O[N+](=O)[O-] -> O=c1ccoc(C(F)(F)F)c1[N+](=O)[O-] + O,-65